Bonds broken and formed, calculated (gas phase, 298.15 K, bond dissociation enthalpies in kJ/mol, ±2 kJ/mol)

C=Cc1ccnc(C(C)C)c1 + water, O -> C=Cc1ccnc(C(C)O)c1 + methane, C; broken C-C in C=Cc1ccnc(C(C)C)c1 322.5, O-H in water, O 496.4; formed C-O in C=Cc1ccnc(C(C)O)c1 357.1, C-H in methane, C 438.0; ΔH 818.9 - 795.1 = 23.8 kJ/mol